Calculated positions (Å), relaxed molecules. Atoms in the order of the SMILES, hydrogens last

Positions:
C1 1.280 -2.054 1.574
C2 0.256 -1.283 1.207
C3 -0.042 -0.945 -0.217
C4 -1.442 -1.359 -0.635
O5 -2.380 -0.687 0.170
C6 -3.701 -0.995 -0.213
S7 0.126 0.847 -0.521
C8 1.869 0.980 -0.389
C9 2.529 2.141 -0.332
C10 1.896 3.494 -0.345
H11 1.474 -2.274 2.613
H12 1.951 -2.484 0.840
H13 -0.407 -0.850 1.943
H14 0.664 -1.455 -0.877
H15 -1.602 -1.113 -1.692
H16 -1.544 -2.444 -0.512
H17 -3.894 -2.069 -0.128
H18 -3.894 -0.683 -1.243
H19 -4.366 -0.457 0.456
H20 2.407 0.041 -0.368
H21 3.609 2.093 -0.285
H22 2.312 4.122 0.444
H23 2.080 4.003 -1.293
H24 0.819 3.432 -0.199

Bonds of each atom but hydrogen, with their lengths:
C1: C2 1.333, H11 1.080, H12 1.083
C2: C1 1.333, C3 1.494, H13 1.081
C3: C2 1.494, C4 1.519, S7 1.825, H14 1.093
C4: C3 1.519, O5 1.407, H15 1.097, H16 1.097
O5: C4 1.407, C6 1.409
C6: O5 1.409, H17 1.095, H18 1.093, H19 1.086
S7: C3 1.825, C8 1.753
C8: S7 1.753, C9 1.337, H20 1.082
C9: C8 1.337, C10 1.494, H21 1.082
C10: C9 1.494, H22 1.091, H23 1.092, H24 1.089

Double bonds: C1=C2, C8=C9

SMILES: C=C[C@@H](COC)S/C=C\C


Positions:
N1 -0.866 -2.994 1.062
N2 -0.047 -2.026 0.404
C3 -0.810 -0.810 0.202
C4 -1.383 -0.277 1.506
O5 -0.908 -0.486 2.596
O6 -2.475 0.475 1.313
C7 0.061 0.245 -0.438
C8 -0.049 0.511 -1.800
C9 0.771 1.451 -2.411
C10 1.704 2.113 -1.635
F11 2.499 3.025 -2.218
C12 1.845 1.874 -0.281
C13 1.012 0.934 0.314
H14 -0.518 -3.907 0.810
H15 -0.804 -2.888 2.069
H16 0.768 -1.802 0.968
H17 -1.647 -1.044 -0.453
H18 -2.754 0.792 2.182
H19 -0.783 -0.022 -2.389
H20 0.695 1.672 -3.465
H21 2.586 2.418 0.286
H22 1.102 0.743 1.377

Bonds of each atom but hydrogen, with their lengths:
N1: N2 1.429, H14 1.009, H15 1.014
N2: N1 1.429, C3 1.450, H16 1.016
C3: N2 1.450, C4 1.521, C7 1.510, H17 1.088
C4: C3 1.521, O5 1.207, O6 1.340
O5: C4 1.207
O6: C4 1.340, H18 0.966
C7: C3 1.510, C8 1.392, C13 1.394
C8: C7 1.392, C9 1.389, H19 1.082
C9: C8 1.389, C10 1.382, H20 1.080
C10: C9 1.382, F11 1.343, C12 1.382
F11: C10 1.343
C12: C10 1.382, C13 1.390, H21 1.080
C13: C7 1.394, C12 1.390, H22 1.084

Double bond: C4=O5
Aromatic bonds: C7:C8, C7:C13, C8:C9, C9:C10, C10:C12, C12:C13

SMILES: NN[C@@H](C(=O)O)c1ccc(F)cc1